Computed conformers (gas phase, atoms numbered as in the SMILES, hydrogens last, machine-learned potential, ±0.4 kJ/mol):

**COC(=O)[C@H]1C[C@@H]1c1ccncc1**

{"conformer": "1", "shape": "C1-O2-C3-O4 0°; O2-C3-C5-C6 149°; C6-C7-C8-C9 -33°", "energy_above_the_lowest_kj_per_mol": 0.00}
{"conformer": "2", "shape": "C1-O2-C3-O4 0°; O2-C3-C5-C6 149°; C6-C7-C8-C9 -154°", "energy_above_the_lowest_kj_per_mol": 4.61}
{"conformer": "3", "shape": "C1-O2-C3-O4 0°; O2-C3-C5-C6 151°; C6-C7-C8-C9 -129°", "energy_above_the_lowest_kj_per_mol": 5.37}
{"conformer": "4", "shape": "C1-O2-C3-O4 0°; O2-C3-C5-C6 148°; C6-C7-C8-C9 -113°", "energy_above_the_lowest_kj_per_mol": 5.59}
{"conformer": "5", "shape": "C1-O2-C3-O4 0°; O2-C3-C5-C6 -32°; C6-C7-C8-C9 -118°", "energy_above_the_lowest_kj_per_mol": 10.54}

**CO[C@H]1C[C@@H]1C(C)(C)C**

{"conformer": "1", "shape": "C1-O2-C3-C4 -151°; C4-C5-C6-C7 82°", "energy_above_the_lowest_kj_per_mol": 0.00}
{"conformer": "2", "shape": "C1-O2-C3-C4 82°; C4-C5-C6-C7 -154°", "energy_above_the_lowest_kj_per_mol": 0.44}